Conformers, computed (isolated molecules, atoms numbered as in the SMILES, hydrogens last, from a machine-learned potential, ±0.4 kJ/mol)

**CCc1ncc(O)cc1C#Cc1nnn(CN)c1S(C)(=O)=O**

conformer: shape | energy above the lowest (kJ/mol)
1: C1-C2-C3-N4 94°; C5-C6-O7-H29 -179°; N14-N15-C16-N17 -105°; N15-C16-N17-H33 -68°; N15-C18-S19-C20 113° | 0.00
2: C1-C2-C3-N4 -93°; C5-C6-O7-H29 178°; N14-N15-C16-N17 -105°; N15-C16-N17-H33 57°; N15-C18-S19-C20 111° | 2.87
3: C1-C2-C3-N4 90°; C5-C6-O7-H29 179°; N14-N15-C16-N17 -104°; N15-C16-N17-H33 -67°; N15-C18-S19-C20 104° | 3.07
4: C1-C2-C3-N4 -95°; C5-C6-O7-H29 1°; N14-N15-C16-N17 105°; N15-C16-N17-H33 69°; N15-C18-S19-C20 119° | 4.88

**CCc1ncc(O)nc1/C=C(\NO)c1cnn(P(C)C)c1**

1: C1-C2-C3-N4 95°; C5-C6-O7-H28 -179°; N8-C9-C10-C11 7°; C10-C11-N12-O13 136°; C11-N12-O13-H31 120°; hydrogen bond N12-H···N8 1.98 Å | 0.00
2: C1-C2-C3-N4 95°; C5-C6-O7-H28 -179°; N8-C9-C10-C11 7°; C10-C11-N12-O13 136°; C11-N12-O13-H31 121°; hydrogen bond N12-H···N8 1.97 Å | 0.03
3: C1-C2-C3-N4 99°; C5-C6-O7-H28 179°; N8-C9-C10-C11 -6°; C10-C11-N12-O13 -135°; C11-N12-O13-H31 -124°; hydrogen bond N12-H···N8 1.96 Å | 0.26
4: C1-C2-C3-N4 1°; C5-C6-O7-H28 -178°; N8-C9-C10-C11 1°; C10-C11-N12-O13 148°; C11-N12-O13-H31 119°; hydrogen bond N12-H···N8 1.97 Å | 3.27

**CCc1ncc2cccc(C(=O)O)c2c1N**

1: C1-C2-C3-N4 96°; C9-C10-C11-O12 133°; C10-C11-O13-H26 175°; C14-C15-N16-H27 176°; hydrogen bond N16-H···O12 1.87 Å | 0.00
2: C1-C2-C3-N4 97°; C9-C10-C11-O12 -132°; C10-C11-O13-H26 -175°; C14-C15-N16-H27 -173°; hydrogen bond N16-H···O12 1.86 Å | 0.93
3: C1-C2-C3-N4 -1°; C9-C10-C11-O12 135°; C10-C11-O13-H26 175°; C14-C15-N16-H27 42°; hydrogen bond N16-H···O12 1.85 Å | 1.08
4: C1-C2-C3-N4 97°; C9-C10-C11-O12 -52°; C10-C11-O13-H26 -175°; C14-C15-N16-H27 52° | 10.33
5: C1-C2-C3-N4 1°; C9-C10-C11-O12 51°; C10-C11-O13-H26 175°; C14-C15-N16-H27 -48° | 11.84

**CCc1ncc2nc(SCNC(=O)c3nc[nH]n3)oc2c1OC**

1: C1-C2-C3-N4 -1°; N7-C8-S9-C10 -3°; C8-S9-C10-N11 67°; S9-C10-N11-C12 87°; C10-N11-C12-O13 8° | 0.00
2: C1-C2-C3-N4 -98°; N7-C8-S9-C10 174°; C8-S9-C10-N11 70°; S9-C10-N11-C12 87°; C10-N11-C12-O13 10° | 10.10
3: C1-C2-C3-N4 96°; N7-C8-S9-C10 135°; C8-S9-C10-N11 -57°; S9-C10-N11-C12 117°; C10-N11-C12-O13 12° | 13.82
4: C1-C2-C3-N4 98°; N7-C8-S9-C10 168°; C8-S9-C10-N11 -67°; S9-C10-N11-C12 131°; C10-N11-C12-O13 8° | 14.45

**CCc1nccc(B(O)O)c1/C=C/[C@@H]1CO[C@@H](C)C1**

1: C1-C2-C3-N4 97°; C6-C7-B8-O9 168°; C7-B8-O9-H27 -1°; C7-B8-O10-H28 179°; C7-C11-C12-C13 95° | 0.00
2: C1-C2-C3-N4 -96°; C6-C7-B8-O9 19°; C7-B8-O9-H27 -177°; C7-B8-O10-H28 -8°; C7-C11-C12-C13 52° | 7.19
3: C1-C2-C3-N4 -95°; C6-C7-B8-O9 57°; C7-B8-O9-H27 4°; C7-B8-O10-H28 177°; C7-C11-C12-C13 45° | 11.25
4: C1-C2-C3-N4 101°; C6-C7-B8-O9 13°; C7-B8-O9-H27 -178°; C7-B8-O10-H28 179°; C7-C11-C12-C13 115° | 21.52
5: C1-C2-C3-N4 91°; C6-C7-B8-O9 52°; C7-B8-O9-H27 -174°; C7-B8-O10-H28 178°; C7-C11-C12-C13 44° | 22.79

**CCc1nccc(B(O)O)c1/C=C/[C@@H]1CO[C@H](C)C1**

1: C1-C2-C3-N4 -88°; C6-C7-B8-O9 -179°; C7-B8-O9-H27 -4°; C7-B8-O10-H28 -180°; C7-C11-C12-C13 73° | 0.00
2: C1-C2-C3-N4 88°; C6-C7-B8-O9 15°; C7-B8-O9-H27 -178°; C7-B8-O10-H28 -8°; C7-C11-C12-C13 55° | 0.73
3: C1-C2-C3-N4 -3°; C6-C7-B8-O9 55°; C7-B8-O9-H27 4°; C7-B8-O10-H28 177°; C7-C11-C12-C13 45° | 14.80
4: C1-C2-C3-N4 2°; C6-C7-B8-O9 126°; C7-B8-O9-H27 -178°; C7-B8-O10-H28 175°; C7-C11-C12-C13 -44° | 22.97
5: C1-C2-C3-N4 101°; C6-C7-B8-O9 12°; C7-B8-O9-H27 -178°; C7-B8-O10-H28 180°; C7-C11-C12-C13 115° | 25.19